Computed positions (Å) and forces (eV/Å, ±0.009), a distorted molecule. Atoms in the order of the SMILES, hydrogens last

O=CCOC(=O)CCl

Energy above the relaxed shape: 2.09 eV

O1: at (0.79, 2.00, 0.89); force (1.21, -0.63, 1.45)
C2: at (0.00, 2.12, 0.02); force (0.27, 6.11, 2.42)
C3: at (-0.40, 1.19, -0.88); force (-5.03, -5.38, -0.95)
O4: at (0.17, -0.06, -0.62); force (4.06, 4.51, -7.08)
C5: at (-0.27, -0.75, 0.23); force (-4.67, -6.71, 11.65)
O6: at (-1.24, -0.58, 1.07); force (2.36, 0.73, -3.68)
C7: at (0.57, -1.99, 0.58); force (1.98, 1.08, -3.03)
Cl8: at (0.18, -3.21, -0.75); force (0.51, 0.45, 0.78)
H9: at (-0.44, 3.15, -0.19); force (0.10, -0.71, 0.15)
H10: at (-1.53, 0.93, -0.78); force (1.48, 1.32, -0.28)
H11: at (-0.17, 1.49, -1.83); force (0.53, 0.50, -2.56)
H12: at (1.72, -1.76, 0.60); force (-2.11, -0.53, -0.31)
H13: at (0.27, -2.38, 1.49); force (-0.70, -0.74, 1.45)